**Calculated tautomers (gas phase, 298.15 K, ±0.4 kcal/mol)**

tautomer A: tautomer B, ΔH (A to B) (kcal/mol), ΔG (A to B) (kcal/mol)
CC(O)C(=O)CO: CC(O)=C(O)CO, 8.2, 8.3
CC(O)C(=O)CO: C=C(O)C(O)CO, 11.0, 11.9
CC(O)C(=O)CO: CC(O)C(O)=CO, 8.6, 8.7
CC(O)C(=O)CO: CC(=O)C(O)CO, -2.3, -2.1
CN(C)C(O)C(=O)CO: CN(C)C(O)=C(O)CO, 11.8, 10.8
CN(C)C(O)C(=O)CO: CN(C)C(=O)C(O)CO, -13.5, -14.3
CN(C)C(O)C(=O)CO: CN(C)C(O)C(O)=CO, 8.9, 8.6
CN(C)C(O)C(=O)CO: CN(C)C(O)C(O)C=O, 3.5, 3.2
COc1ccc(C(O)C(=O)CO)cc1: COc1ccc(C(O)C(O)C=O)cc1, 2.4, 2.9
COc1ccc(C(O)C(=O)CO)cc1: COc1ccc(C(O)=C(O)CO)cc1, 7.4, 7.7
COc1ccc(C(O)C(=O)CO)cc1: COc1ccc(C(O)C(O)=CO)cc1, 9.5, 9.3
COc1ccc(C(O)C(=O)CO)cc1: COc1ccc(C(=O)C(O)CO)cc1, -3.6, -3.1
CS(=O)C(O)C(=O)CO: CS(=O)C(O)=C(O)CO, 10.4, 9.6
CS(=O)C(O)C(=O)CO: CS(=O)C(O)C(O)C=O, 3.8, 3.5
CS(=O)C(O)C(=O)CO: CS(=O)C(O)C(O)=CO, 8.0, 7.8
CS(=O)C(O)C(=O)CO: CS(=O)C(=O)C(O)CO, 5.7, 5.3
C[Si](C)(C)C(O)C(=O)CO: C[Si](C)(C)C(=O)C(O)CO, 3.9, 3.8
C[Si](C)(C)C(O)C(=O)CO: C[Si](C)(C)C(O)=C(O)CO, 11.7, 11.2
C[Si](C)(C)C(O)C(=O)CO: C[Si](C)(C)C(O)C(O)C=O, 5.3, 5.2
C[Si](C)(C)C(O)C(=O)CO: C[Si](C)(C)C(O)C(O)=CO, 10.6, 10.5
N#CCC(O)C(=O)CO: N#CCC(O)C(O)=CO, 7.7, 7.7
N#CCC(O)C(=O)CO: N#CCC(=O)C(O)CO, -0.8, -0.6
N#CCC(O)C(=O)CO: N#CCC(O)C(O)C=O, 0.2, 0.6
N#CCC(O)C(=O)CO: N#CCC(O)=C(O)CO, 8.8, 8.9
N#Cc1ccc(C(O)C(=O)CO)cc1: N#Cc1ccc(C(O)=C(O)CO)cc1, 6.3, 6.7
N#Cc1ccc(C(O)C(=O)CO)cc1: N#Cc1ccc(C(O)C(O)C=O)cc1, 1.7, 2.3
N#Cc1ccc(C(O)C(=O)CO)cc1: N#Cc1ccc(C(O)C(O)=CO)cc1, 9.2, 8.7
N#Cc1ccc(C(O)C(=O)CO)cc1: N#Cc1ccc(C(=O)C(O)CO)cc1, -1.2, -0.8
NC(=O)C(O)C(=O)CO: NC(=O)C(O)C(O)=CO, 10.0, 9.4
NC(=O)C(O)C(=O)CO: NC(O)C(=O)C(O)=CO, 19.7, 19.4
NC(=O)C(O)C(=O)CO: N=C(O)C(O)=C(O)CO, 17.8, 18.0
NC(=O)C(O)C(=O)CO: NC(O)C(=O)C(=O)CO, 24.6, 23.0